Bond dissociation enthalpies, calculated (isolated molecules, 298.15 K, from a machine-learned potential, ±0.02 eV):

COc1ccc(CCCc2cccs2)cc1

bond: radicals formed, bond dissociation enthalpy (eV)
C-O: [CH3] + [O]c1ccc(CCCc2cccs2)cc1, 2.756
C-C: [CH2]Cc1ccc(OC)cc1 + [CH2]c1cccs1, 3.321
C-C: [CH2]c1ccc(OC)cc1 + [CH2]Cc1cccs1, 3.406
C-H: COc1ccc(CC[CH]c2cccs2)cc1 + [H], 3.686
C-H: COc1ccc([CH]CCc2cccs2)cc1 + [H], 3.847
C-H: [CH2]Oc1ccc(CCCc2cccs2)cc1 + [H], 4.225
C-H: COc1ccc(C[CH]Cc2cccs2)cc1 + [H], 4.318
C-O: C[O] + [c]1ccc(CCCc2cccs2)cc1, 4.409
C-C: COc1cc[c]cc1 + [CH2]CCc1cccs1, 4.539
C-C: [CH2]CCc1ccc(OC)cc1 + [c]1cccs1, 4.742
C-H: COc1c[c]c(CCCc2cccs2)cc1 + [H], 4.861
C-H: COc1[c]cc(CCCc2cccs2)cc1 + [H], 4.871
C-H: COc1ccc(CCCc2c[c]cs2)cc1 + [H], 4.993
C-H: COc1ccc(CCCc2[c]ccs2)cc1 + [H], 5.004
C-H: COc1ccc(CCCc2cc[c]s2)cc1 + [H], 5.093

CC(=O)Nc1ccc(CO)s1

C-N: C[C]=O + [NH]c1ccc(CO)s1, 3.237
C-O: [CH2]c1ccc(NC(C)=O)s1 + [OH], 3.381
C-H: CC(=O)Nc1ccc([CH]O)s1 + [H], 3.578
N-H: CC(=O)[N]c1ccc(CO)s1 + [H], 3.712
C-C: [CH3] + O=[C]Nc1ccc(CO)s1, 3.887
C-H: [CH2]C(=O)Nc1ccc(CO)s1 + [H], 4.252
C-C: CC(=O)Nc1cc[c]s1 + [CH2]O, 4.519
O-H: CC(=O)Nc1ccc(C[O])s1 + [H], 4.595
C-N: CC([NH])=O + OCc1cc[c]s1, 4.862
C-H: CC(=O)Nc1c[c]c(CO)s1 + [H], 5.000
C-H: CC(=O)Nc1[c]cc(CO)s1 + [H], 5.035